**Geometry (computed, gas phase, Å, at the energy minimum)**

36
C11H22N2O
H 0.4959 -0.2699 1.7662
H 0.4413 -1.6515 -1.4811
C -1.1305 -0.5653 -2.3805
H -1.7280 -1.6255 2.5441
H -2.6416 -0.1544 0.0429
C -0.3472 -0.9745 -1.1409
C -1.1150 -1.7229 -0.0558
C 4.0372 0.2952 -0.1731
H 0.4968 -0.1816 -3.5289
H -3.1990 -1.7409 0.4692
H 0.3210 2.1693 0.2436
C 2.6640 0.9218 -0.2038
C -0.1732 1.1969 0.3159
H -0.4109 -2.0017 0.7300
O 1.7290 -0.1126 -0.4650
C -0.0608 0.6682 1.7543
H -1.3928 -1.4075 -3.0197
H 4.7932 1.0525 0.0310
H 4.0915 -0.4665 0.6026
H -3.1928 -0.6744 2.5223
H 2.5969 1.6778 -0.9889
N 0.4126 1.1032 -2.0386
C -1.4166 0.4997 2.4413
H 4.2601 -0.1715 -1.1303
H -1.2182 1.3833 0.0649
H -2.0480 -0.0301 -2.1233
C -2.2007 -0.7585 2.0735
H -2.0258 1.3809 2.2179
H 2.4450 1.3988 0.7575
C 0.4153 0.3199 -0.7875
H 0.5324 1.3723 2.3395
H -1.2736 0.4984 3.5238
H -0.1414 1.9405 -1.9135
H -1.4257 -2.6672 -0.5086
C -2.3545 -1.0597 0.5805
N -0.2358 0.3576 -3.0819
SMILES: CCO[C@]12CCCCCC[C@H]1CNN2

33
C10H20N2O
C 0.3521 -1.0686 1.4406
H 2.1648 -1.2141 -0.5351
H -0.9940 -1.5947 2.8692
H 0.7022 0.2353 -3.7015
H -0.0611 1.3322 2.3622
C 1.7474 0.4613 -1.8265
N -0.5575 -0.2529 -2.1201
C 1.7800 -0.1934 -0.4494
H -2.8982 -1.8392 1.5147
C -1.9576 -1.0658 -0.2666
H -1.5928 -2.8480 0.8754
H -0.1510 -1.9772 -0.9637
H 0.1470 3.8033 2.1401
H -2.6064 -1.6033 -0.9627
H 1.4316 1.4998 -1.7258
H 0.7569 -2.0650 1.2039
H 2.4523 0.3432 0.2231
H 2.7419 0.4487 -2.2744
H 1.0139 -0.6192 2.1816
C 0.3200 1.7801 1.4405
C 0.3738 -0.2536 0.1472
H -1.2711 3.2062 1.2662
O -0.1489 1.0555 0.3208
N -0.9999 -1.1239 1.9750
H 0.1899 3.6422 0.3769
H 1.4153 1.7715 1.4811
H -1.2348 -0.6795 -2.7387
C -0.1834 3.1971 1.2973
H -2.3581 -0.0639 -0.1212
C -0.5598 -0.9549 -0.8497
H 1.1301 -1.2885 -2.9069
C 0.7640 -0.2623 -2.7341
C -1.9086 -1.8086 1.0607
SMILES: CCO[C@]12CCCN[C@@H]1CCNC2

39
C12H22ClNO3
C -1.6672 1.5163 0.3820
C 0.0160 1.4648 -2.1013
H 1.1989 -1.6882 2.0865
H -1.1519 -0.3112 -1.8384
O 0.4658 1.6681 -3.4130
H -2.4741 3.1198 -0.8031
H -2.0055 -3.4241 2.0733
C 2.8616 -0.3447 -1.7626
H 1.5184 0.0332 2.3244
N 2.0172 -0.2316 -0.5893
H -0.4265 1.1126 2.0928
C 0.0902 -0.4041 0.7062
H 0.5775 -1.7465 -0.8463
C -0.3498 1.0324 1.0070
H -2.2360 0.6771 -0.0210
Cl 2.9967 -2.6099 0.3890
C -1.6058 -1.3161 2.1427
H -0.7704 3.3236 -0.3744
C 1.3315 -0.7381 1.5773
H 0.4790 1.6888 0.7315
H 0.7179 1.9142 -1.3878
H -2.1545 -0.3803 2.2896
C 2.4987 -0.8062 0.5986
C -1.5287 2.5938 -0.6870
H 0.2830 -0.5138 -2.8102
H 3.4305 -0.3618 0.9296
H -3.0873 -2.5099 3.1358
C -2.5527 -2.4908 2.1870
H -2.2820 1.9492 1.1738
H -0.8594 -1.3929 2.9403
H 0.3540 2.6030 -3.6042
O -0.9730 -1.3277 0.8756
H -3.2792 -2.4172 1.3801
O -1.2267 2.1203 -1.9860
H 3.8699 -0.0289 -1.4997
C -0.0977 -0.0463 -1.9025
C 0.6248 -0.6557 -0.7148
H 2.4882 0.3035 -2.5517
H 2.9085 -1.3748 -2.1300
SMILES: CCO[C@]12CCCO[C@H](O)C[C@H]1N(C)[C@H](Cl)C2